Bonds broken and formed (calculated, gas phase, 298.15 K, bond dissociation enthalpies in kJ/mol, ±2 kJ/mol):

N#CCN=CCCl + bromine (BrBr) → hydrogen bromide (Br) + N#CCN=CC(Cl)Br; broken H-C in N#CCN=CCCl 364.6, Br-Br in bromine (BrBr) 192.5; formed H-Br in hydrogen bromide (Br) 364.7, C-Br in N#CCN=CC(Cl)Br 223.9; ΔH 557.1 - 588.6 = -31.5 kJ/mol